# Enthalpies of homolysis, calculated (gas phase, 298.15 K, ±0.02 eV)

## OCc1ccc2nc(O)[nH]c2c1

bond: radicals formed; enthalpy of homolysis (eV)
O-H: [O]c1nc2ccc(CO)cc2[nH]1 + [H]; 3.503
C-O: [OH] + [CH2]c1ccc2nc(O)[nH]c2c1; 3.524
C-H: O[CH]c1ccc2nc(O)[nH]c2c1 + [H]; 3.614
N-H: OCc1ccc2c(c1)[N]C(O)=N2 + [H]; 4.072
C-C: [CH2]O + Oc1nc2cc[c]cc2[nH]1; 4.327
O-H: [O]Cc1ccc2nc(O)[nH]c2c1 + [H]; 4.549
C-H: OCc1[c]cc2nc(O)[nH]c2c1 + [H]; 4.908
C-H: OCc1[c]c2[nH]c(O)nc2cc1 + [H]; 4.956
C-H: OCc1c[c]c2nc(O)[nH]c2c1 + [H]; 4.966
C-O: OCc1ccc2n[c][nH]c2c1 + [OH]; 5.238

## SC1OCCCS1

C-S: [SH] + [CH]1OCCCS1; 2.916
S-H: [S]C1OCCCS1 + [H]; 3.651
C-H: S[C]1OCCCS1 + [H]; 3.874
C-H: SC1OCC[CH]S1 + [H]; 4.049
C-H: SC1O[CH]CCS1 + [H]; 4.214
C-H: SC1OC[CH]CS1 + [H]; 4.330

## CC(CC(C)(C)C)c1ccccc1

C-C: [CH3] + CC(C)(C)C[CH]c1ccccc1; 3.257
C-C: C[CH]c1ccccc1 + [CH2]C(C)(C)C; 3.263
C-C: C[C](C)CC(C)c1ccccc1 + [CH3]; 3.683
C-C: [CH2]C(C)c1ccccc1 + C[C](C)C; 3.700
C-H: C[C](CC(C)(C)C)c1ccccc1 + [H]; 3.720
C-H: CC([CH]C(C)(C)C)c1ccccc1 + [H]; 4.264
C-C: C[CH]CC(C)(C)C + [c]1ccccc1; 4.327
C-H: [CH2]C(CC(C)(C)C)c1ccccc1 + [H]; 4.410
C-H: [CH2]C(C)(C)CC(C)c1ccccc1 + [H]; 4.449
C-H: CC(CC(C)(C)C)c1[c]cccc1 + [H]; 4.854
C-H: CC(CC(C)(C)C)c1c[c]ccc1 + [H]; 4.871
C-H: CC(CC(C)(C)C)c1cc[c]cc1 + [H]; 4.895

## COC(=O)N1CCC(NC(C)=O)C1

C-O: [CH3] + CC(=O)NC1CCN(C([O])=O)C1; 3.757
C-C: COC(=O)N1CCC(N[C]=O)C1 + [CH3]; 3.840
C-H: COC(=O)N1[CH]CC(NC(C)=O)C1 + [H]; 3.988
C-H: COC(=O)N1[CH]C(NC(C)=O)CC1 + [H]; 3.990
C-H: COC(=O)N1CC[C](NC(C)=O)C1 + [H]; 4.100
C-N: COC(=O)N1C[CH]CC1 + CC([NH])=O; 4.145
C-N: CO[C]=O + CC(=O)NC1CC[N]C1; 4.183
C-N: COC(=O)N1CCC([NH])C1 + C[C]=O; 4.216
C-H: [CH2]OC(=O)N1CCC(NC(C)=O)C1 + [H]; 4.295
C-H: [CH2]C(=O)NC1CCN(C(=O)OC)C1 + [H]; 4.302
C-O: C[O] + CC(=O)NC1CCN([C]=O)C1; 4.307
C-H: COC(=O)N1C[CH]C(NC(C)=O)C1 + [H]; 4.331
N-H: COC(=O)N1CCC([N]C(C)=O)C1 + [H]; 4.668

## C1=CCN(Oc2ccccc2)C=C1

N-O: C1=CC[N]C=C1 + [O]c1ccccc1; 0.556
C-O: [O]N1C=CC=CC1 + [c]1ccccc1; 2.769
C-H: [CH]1C=CC=CN1Oc1ccccc1 + [H]; 3.030
C-H: [C]1=CC=CCN1Oc1ccccc1 + [H]; 4.793
C-H: [C]1=CCN(Oc2ccccc2)C=C1 + [H]; 4.854
C-H: [c]1cccc(ON2C=CC=CC2)c1 + [H]; 4.876
C-H: [C]1=CC=CN(Oc2ccccc2)C1 + [H]; 4.879
C-H: [c]1ccc(ON2C=CC=CC2)cc1 + [H]; 4.925
C-H: [c]1ccccc1ON1C=CC=CC1 + [H]; 4.934
C-H: [C]1=CN(Oc2ccccc2)CC=C1 + [H]; 4.995

## OCc1nc(C2CC2)co1

C-O: [OH] + [CH2]c1nc(C2CC2)co1; 3.436
C-H: O[CH]c1nc(C2CC2)co1 + [H]; 3.543
C-H: OCc1nc([C]2CC2)co1 + [H]; 4.303
O-H: [O]Cc1nc(C2CC2)co1 + [H]; 4.611
C-C: [CH2]O + [c]1nc(C2CC2)co1; 4.629
C-H: OCc1nc(C2[CH]C2)co1 + [H]; 4.726
C-C: OCc1n[c]co1 + [CH]1CC1; 5.217
C-H: OCc1nc(C2CC2)[c]o1 + [H]; 5.269